Conformers of CN[C@@H]1CNCN[C@H]1C[C@H](CCO)Cc1nc[nH]n1 (computed, isolated molecules, atoms numbered as in the SMILES, hydrogens last, ±0.004 eV)

{"conformer": "1", "shape": "C1-N2-C3-C4 -165°; N7-C8-C9-C10 -62°; C8-C9-C10-C11 -147°; C9-C10-C11-C12 178°; C10-C11-C12-O13 -56°; N2 on C3 axial; C9 on C8 axial", "relative_energy_ev": 0.000}
{"conformer": "2", "shape": "C1-N2-C3-C4 -58°; N7-C8-C9-C10 -71°; C8-C9-C10-C11 73°; C9-C10-C11-C12 166°; C10-C11-C12-O13 -173°; N2 on C3 equatorial; C9 on C8 equatorial", "relative_energy_ev": 0.026}
{"conformer": "3", "shape": "C1-N2-C3-C4 -165°; N7-C8-C9-C10 -78°; C8-C9-C10-C11 51°; C9-C10-C11-C12 -84°; C10-C11-C12-O13 -79°; N2 on C3 axial; C9 on C8 axial; hydrogen bond O13-H···N16 1.92 Å", "relative_energy_ev": 0.085}
{"conformer": "4", "shape": "C1-N2-C3-C4 -69°; N7-C8-C9-C10 -48°; C8-C9-C10-C11 -58°; C9-C10-C11-C12 -64°; C10-C11-C12-O13 72°; N2 on C3 axial; C9 on C8 axial", "relative_energy_ev": 0.094}
{"conformer": "5", "shape": "C1-N2-C3-C4 -72°; N7-C8-C9-C10 49°; C8-C9-C10-C11 -172°; C9-C10-C11-C12 162°; C10-C11-C12-O13 77°; N2 on C3 equatorial; C9 on C8 equatorial; hydrogen bond N7-H···N16 2.27 Å", "relative_energy_ev": 0.117}